## Electron affinities of radicals (computed, gas phase, 298.15 K, ±0.6 kcal/mol)

radical,anion,electron affinity (kcal/mol)
C=CC([CH]C(=O)O)OCC=CCC(=O)O,C=CC([CH-]C(=O)O)OCC=CCC(=O)O,49.2
[CH2]C(=O)NC=CCOC(C=C)CC#N,C=CC(CC#N)OCC=CNC([CH2-])=O,49.4
C=CC([CH]C#N)OCC=CC(F)(F)F,C=CC([CH-]C#N)OCC=CC(F)(F)F,50.5
C=CC([CH]C(=O)O)OCC=CSC,C=CC([CH-]C(=O)O)OCC=CSC,52.2
C=CC([CH]C(=O)O)OCC=CBr,C=CC([CH-]C(=O)O)OCC=CBr,53.9
C=CC([CH]C(=O)O)OCC=CCOC,C=CC([CH-]C(=O)O)OCC=CCOC,54.7
C=CC([CH]C#N)OCC=CNC(C)=O,C=CC([CH-]C#N)OCC=CNC(C)=O,55.0
C=CC(CC(=O)O)OCC=C[CH]C(=O)O,C=CC(CC(=O)O)OCC=C[CH-]C(=O)O,56.0
C=CC([CH]C(=O)O)OCC=C[N+](=O)[O-],C=CC([CH-]C(=O)O)OCC=C[N+](=O)[O-],58.9
C=CC(CC#N)OCC=C[N]C(C)=O,C=CC(CC#N)OCC=C[N-]C(C)=O,64.8
C=CC(CC([O])=O)OCC=CCOC,C=CC(CC(=O)[O-])OCC=CCOC,84.5
C=CC(CC([O])=O)OCC=CBr,C=CC(CC(=O)[O-])OCC=CBr,85.9
C=CC(CC([O])=O)OCC=CSC,C=CC(CC(=O)[O-])OCC=CSC,86.8
C=CC(CC([O])=O)OCC=C[N+](=O)[O-],C=CC(CC(=O)[O-])OCC=C[N+](=O)[O-],90.2
C=CC(CC(=O)O)OCC=CCC([O])=O,C=CC(CC(=O)O)OCC=CCC(=O)[O-],96.2
C=CC(CC([O])=O)OCC=CCC(=O)O,C=CC(CC(=O)[O-])OCC=CCC(=O)O,102.2